Conformers (calculated, gas phase, atoms numbered as in the SMILES, hydrogens last, ±0.004 eV):

CC(=O)OC[C@H](O)[C@H](O)C(C)C:

| conformer | shape | energy above the lowest (eV) |
| --- | --- | --- |
| 1 | C1-C2-O4-C5 177°; C2-O4-C5-C6 -72°; O4-C5-C6-O7 88°; C5-C6-O7-H19 -27°; C5-C6-C8-O9 75°; hydrogen bond O7-H···O3 1.85 Å | 0.000 |
| 2 | C1-C2-O4-C5 -179°; C2-O4-C5-C6 -177°; O4-C5-C6-O7 -56°; C5-C6-O7-H19 48°; C5-C6-C8-O9 65°; hydrogen bond O9-H···O7 2.17 Å | 0.026 |
| 3 | C1-C2-O4-C5 179°; C2-O4-C5-C6 -80°; O4-C5-C6-O7 -59°; C5-C6-O7-H19 -77°; C5-C6-C8-O9 65°; hydrogen bond O7-H···O9 2.21 Å | 0.081 |
| 4 | C1-C2-O4-C5 175°; C2-O4-C5-C6 77°; O4-C5-C6-O7 -88°; C5-C6-O7-H19 36°; C5-C6-C8-O9 174°; hydrogen bond O7-H···O3 1.86 Å; hydrogen bond O9-H···O7 2.09 Å | 0.094 |
| 5 | C1-C2-O4-C5 180°; C2-O4-C5-C6 -87°; O4-C5-C6-O7 -64°; C5-C6-O7-H19 65°; C5-C6-C8-O9 174°; hydrogen bond O9-H···O7 2.12 Å | 0.147 |

CC(=O)OC[C@H](O)[C@H](O)C(N)=O:

| conformer | shape | energy above the lowest (eV) |
| --- | --- | --- |
| 1 | C1-C2-O4-C5 -172°; C2-O4-C5-C6 -82°; O4-C5-C6-O7 75°; C5-C6-O7-H19 -15°; C5-C6-C8-O9 -50°; hydrogen bond O7-H···O3 1.82 Å; hydrogen bond O9-H···O12 1.92 Å; hydrogen bond N11-H···O7 1.99 Å | 0.000 |
| 2 | C1-C2-O4-C5 174°; C2-O4-C5-C6 78°; O4-C5-C6-O7 -84°; C5-C6-O7-H19 29°; C5-C6-C8-O9 -53°; hydrogen bond O7-H···O3 1.81 Å; hydrogen bond O9-H···O12 1.90 Å; hydrogen bond N11-H···O7 1.99 Å | 0.001 |
| 3 | C1-C2-O4-C5 -178°; C2-O4-C5-C6 -100°; O4-C5-C6-O7 -163°; C5-C6-O7-H19 -175°; C5-C6-C8-O9 -170°; hydrogen bond O9-H···O12 1.90 Å; hydrogen bond N11-H···O3 1.91 Å | 0.068 |
| 4 | C1-C2-O4-C5 -177°; C2-O4-C5-C6 -179°; O4-C5-C6-O7 57°; C5-C6-O7-H19 -42°; C5-C6-C8-O9 -49°; hydrogen bond O9-H···O12 1.92 Å; hydrogen bond N11-H···O7 2.04 Å | 0.092 |
| 5 | C1-C2-O4-C5 179°; C2-O4-C5-C6 178°; O4-C5-C6-O7 -58°; C5-C6-O7-H19 50°; C5-C6-C8-O9 -51°; hydrogen bond O9-H···O12 1.92 Å; hydrogen bond N11-H···O7 2.03 Å | 0.095 |

CC(=O)OC[C@H](O)[C@@H](O)C(N)=O:

| conformer | shape | energy above the lowest (eV) |
| --- | --- | --- |
| 1 | C1-C2-O4-C5 -177°; C2-O4-C5-C6 -81°; O4-C5-C6-O7 74°; C5-C6-O7-H19 -4°; C5-C6-C8-O9 -57°; hydrogen bond O7-H···O3 1.88 Å; hydrogen bond O9-H···O12 1.95 Å; hydrogen bond N11-H···O7 2.12 Å | 0.000 |
| 2 | C1-C2-O4-C5 174°; C2-O4-C5-C6 76°; O4-C5-C6-O7 -87°; C5-C6-O7-H19 33°; C5-C6-C8-O9 165°; hydrogen bond O7-H···O3 1.83 Å; hydrogen bond O9-H···O7 1.98 Å | 0.058 |
| 3 | C1-C2-O4-C5 -172°; C2-O4-C5-C6 -81°; O4-C5-C6-O7 76°; C5-C6-O7-H19 -19°; C5-C6-C8-O9 166°; hydrogen bond O7-H···O3 1.82 Å; hydrogen bond O9-H···O7 1.99 Å | 0.062 |
| 4 | C1-C2-O4-C5 -178°; C2-O4-C5-C6 -178°; O4-C5-C6-O7 56°; C5-C6-O7-H19 -42°; C5-C6-C8-O9 169°; hydrogen bond O9-H···O7 2.06 Å | 0.140 |
| 5 | C1-C2-O4-C5 -171°; C2-O4-C5-C6 149°; O4-C5-C6-O7 63°; C5-C6-O7-H19 60°; C5-C6-C8-O9 -60°; hydrogen bond O9-H···O12 1.94 Å; hydrogen bond N11-H···O7 2.08 Å | 0.144 |

CC(=O)OC[C@H](O)[C@@H](O)Cc1ccccc1:

| conformer | shape | energy above the lowest (eV) |
| --- | --- | --- |
| 1 | C1-C2-O4-C5 -175°; C2-O4-C5-C6 -74°; O4-C5-C6-O7 90°; C5-C6-O7-H23 -38°; C5-C6-C8-O9 180°; hydrogen bond O7-H···O3 1.88 Å; hydrogen bond O9-H···O7 2.14 Å | 0.000 |
| 2 | C1-C2-O4-C5 -178°; C2-O4-C5-C6 -72°; O4-C5-C6-O7 94°; C5-C6-O7-H23 -41°; C5-C6-C8-O9 178°; hydrogen bond O7-H···O3 1.89 Å; hydrogen bond O9-H···O7 2.16 Å | 0.025 |
| 3 | C1-C2-O4-C5 -180°; C2-O4-C5-C6 82°; O4-C5-C6-O7 -179°; C5-C6-O7-H23 -79°; C5-C6-C8-O9 66°; hydrogen bond O7-H···O9 2.18 Å | 0.046 |
| 4 | C1-C2-O4-C5 180°; C2-O4-C5-C6 -87°; O4-C5-C6-O7 -56°; C5-C6-O7-H23 42°; C5-C6-C8-O9 63°; hydrogen bond O9-H···O7 2.24 Å | 0.099 |
| 5 | C1-C2-O4-C5 -177°; C2-O4-C5-C6 175°; O4-C5-C6-O7 68°; C5-C6-O7-H23 66°; C5-C6-C8-O9 -177°; hydrogen bond O9-H···O7 2.19 Å | 0.124 |